# Effects of one substituent, computed (gas phase, 298.15 K, from a machine-learned potential, ±0.5 kcal/mol)

## Bond dissociation enthalpy

substituent     molecule                     product                              bond dissociation enthalpy (kcal/mol)
difluoromethyl  N#CC(CC(F)(F)F)C(F)F         N#C[CH]C(F)F + [CH2]C(F)(F)F         84.3
H               N#CCCC(F)(F)F                [CH2]C#N + [CH2]C(F)(F)F             84.6
cyclobutyl      N#CC(CC(F)(F)F)C1CCC1        N#C[CH]C1CCC1 + [CH2]C(F)(F)F        81.8
amino           N#CC(N)CC(F)(F)F             N#C[CH]N + [CH2]C(F)(F)F             73.7
4-chlorophenyl  N#CC(CC(F)(F)F)c1ccc(Cl)cc1  N#C[CH]c1ccc(Cl)cc1 + [CH2]C(F)(F)F  70.9
cyanomethyl     N#CCC(C#N)CC(F)(F)F          N#C[CH]CC#N + [CH2]C(F)(F)F          82.9

## Imine formation with methylamine with CN

substituent      molecule          product                reaction enthalpy (kcal/mol)
isopropyl        CC(C)CC(=O)CF     CN=C(CF)CC(C)C + O     0.4
methoxycarbonyl  COC(=O)CC(=O)CF   CN=C(CF)CC(=O)OC + O   -1.7
carbamoyl        NC(=O)CC(=O)CF    CN=C(CF)CC(N)=O + O    -2.3
trifluoromethyl  O=C(CF)CC(F)(F)F  CN=C(CF)CC(F)(F)F + O  -2.9
dimethylamino    CN(C)CC(=O)CF     CN=C(CF)CN(C)C + O     -2.1
aminomethyl      NCCC(=O)CF        CN=C(CF)CCN + O        0.4
cyclopropyl      O=C(CF)CC1CC1     CN=C(CF)CC1CC1 + O     -1.0
chloro           O=C(CF)CCl        CN=C(CF)CCl + O        -3.1
methoxy          COCC(=O)CF        CN=C(CF)COC + O        -1.1
methylthio       CSCC(=O)CF        CN=C(CF)CSC + O        -0.8
hydroxy          O=C(CO)CF         CN=C(CO)CF + O         -1.5
ethynyl          C#CCC(=O)CF       C#CCC(CF)=NC + O       -2.2

## Proton affinity

substituent      molecule                      product                     proton affinity (kcal/mol)
H                2-bromopyridine (Brc1ccccn1)  Brc1cccc[nH+]1              216.5
chloro           Clc1cccnc1Br                  Clc1ccc[nH+]c1Br            213.0
hydroxy          Oc1cccnc1Br                   Oc1ccc[nH+]c1Br             214.7
nitro            O=[N+]([O-])c1cccnc1Br        O=[N+]([O-])c1ccc[nH+]c1Br  205.6
methylthio       CSc1cccnc1Br                  CSc1ccc[nH+]c1Br            221.8
carbamoyl        NC(=O)c1cccnc1Br              NC(=O)c1ccc[nH+]c1Br        214.1
hydroxymethyl    OCc1cccnc1Br                  OCc1ccc[nH+]c1Br            219.9
2-thienyl        Brc1ncccc1-c1cccs1            Brc1[nH+]cccc1-c1cccs1      220.4
formyl           O=Cc1cccnc1Br                 O=Cc1ccc[nH+]c1Br           210.7
methoxy          COc1cccnc1Br                  COc1ccc[nH+]c1Br            221.1
methylsulfonyl   CS(=O)(=O)c1cccnc1Br          CS(=O)(=O)c1ccc[nH+]c1Br    210.3
trifluoromethyl  FC(F)(F)c1cccnc1Br            FC(F)(F)c1ccc[nH+]c1Br      209.7